# Proton affinities, calculated (gas phase, 298.15 K, ±0.5 kcal/mol)

## O=C(Cc1ccco1)NO

ion formed           atom  proton affinity (kcal/mol)
ONC(=[OH+])Cc1ccco1  O     207.5

## O=CCC(=O)NO

ion formed       atom  proton affinity (kcal/mol)
O=CCC(=[OH+])NO  O     205.8